**Tautomers (calculated, gas phase, 298.15 K, ±1.4 to 3 kJ/mol)**

tautomer A: tautomer B; ΔH (A to B) (kJ/mol); ΔG (A to B) (kJ/mol); B at equilibrium (%)
- C=C(C)C=C(O)O: C=C(C)CC(=O)O; -88.0; -89.1; >99
- C#Cc1cnccc1OC(=C)O: C#Cc1cnccc1OC(C)=O; -105.2; -107.0; >99
- COC1CCCC1C(C)(C)C=CO: COC1CCCC1C(C)(C)CC=O; -35.1; -32.9; >99
- NCN1CC(F)C=C1O: NCN1CC(F)CC1=O; -90.2; -95.1; >99
- N=C(O)CN=C(O)c1cccc(C2CC2)c1: NC(=O)CNC(=O)c1cccc(C2CC2)c1; -114.9; -116.7; >99
- NC(=O)CN=C(O)c1cccc(C2CC2)c1: NC(=O)CNC(=O)c1cccc(C2CC2)c1; -49.3; -50.7; >99
- NC(O)=CNC(=O)c1cccc(C2CC2)c1: NC(=O)CNC(=O)c1cccc(C2CC2)c1; -85.1; -87.1; >99
- NC(O)=CN=C(O)c1cccc(C2CC2)c1: NC(=O)CNC(=O)c1cccc(C2CC2)c1; -133.2; -132.5; >99
- CC(C)=C1C=C(S)CC(N(C)C)=C1: CC(C)c1cc(S)cc(N(C)C)c1; -93.1; -91.2; >99
- CC(C)C1=CC(N(C)C)=CC(=S)C1: CC(C)c1cc(S)cc(N(C)C)c1; -73.4; -72.5; >99
- CC(C)=C1C=C(N(C)C)CC(=S)C1: CC(C)c1cc(S)cc(N(C)C)c1; -112.4; -113.3; >99
- CC(C)C1=CC(=S)CC(N(C)C)=C1: CC(C)c1cc(S)cc(N(C)C)c1; -75.7; -77.7; >99
- CSCCCCC=C(O)O: CSCCCCCC(=O)O; -108.7; -107.9; >99
- C=CC(N)OC=COC(=C)O: C=CC(N)OC=COC(C)=O; -113.0; -116.9; >99